Conformers of CO/C(CCC#N)=N/CO, calculated (isolated molecules, atoms numbered as in the SMILES, hydrogens last, machine-learned potential, ±0.1 kcal/mol)

conformer: shape | energy above the lowest (kcal/mol)
- 1: C1-O2-C3-C4 -177°; O2-C3-C4-C5 64°; C3-C4-C5-C6 55°; C3-N8-C9-O10 51°; N8-C9-O10-H20 55° | 0.00
- 2: C1-O2-C3-C4 -176°; O2-C3-C4-C5 78°; C3-C4-C5-C6 62°; C3-N8-C9-O10 121°; N8-C9-O10-H20 -74°; hydrogen bond O10-H···N7 2.20 Å | 0.55
- 3: C1-O2-C3-C4 -179°; O2-C3-C4-C5 77°; C3-C4-C5-C6 -177°; C3-N8-C9-O10 67°; N8-C9-O10-H20 68° | 0.59
- 4: C1-O2-C3-C4 -178°; O2-C3-C4-C5 77°; C3-C4-C5-C6 64°; C3-N8-C9-O10 -136°; N8-C9-O10-H20 -47° | 1.18
- 5: C1-O2-C3-C4 179°; O2-C3-C4-C5 20°; C3-C4-C5-C6 179°; C3-N8-C9-O10 76°; N8-C9-O10-H20 59° | 1.60